# Calculated bond strengths of FC(F)(F)OC1CCCC(SCC2CSc3nsnc32)C1 (gas phase, 298.15 K, ±0.03 eV)

bond: radicals formed | bond dissociation enthalpy (eV)
C-F: [F] + F[C](F)OC1CCCC(SCC2CSc3nsnc32)C1 | 5.591
C-O: F[C](F)F + [O]C1CCCC(SCC2CSc3nsnc32)C1 | 4.596
C-O: [O]C(F)(F)F + [CH]1CCCC(SCC2CSc3nsnc32)C1 | 4.349
C-S: FC(F)(F)OC1C[CH]CCC1 + [S]CC1CSc2nsnc21 | 3.191
C-S: FC(F)(F)OC1CCCC([S])C1 + [CH2]C1CSc2nsnc21 | 3.263
C-C: [CH2]SC1CCCC(OC(F)(F)F)C1 + [CH]1CSc2nsnc21 | 2.952
C-H: FC(F)(F)O[C]1CCCC(SCC2CSc3nsnc32)C1 + [H] | 4.322
C-H: FC(F)(F)OC1[CH]CCC(SCC2CSc3nsnc32)C1 + [H] | 4.325
C-H: FC(F)(F)OC1C[CH]CC(SCC2CSc3nsnc32)C1 + [H] | 4.332
C-H: FC(F)(F)OC1CC[CH]C(SCC2CSc3nsnc32)C1 + [H] | 4.279
C-H: FC(F)(F)OC1CCC[C](SCC2CSc3nsnc32)C1 + [H] | 4.052
C-H: FC(F)(F)OC1CCCC(S[CH]C2CSc3nsnc32)C1 + [H] | 4.037
C-H: FC(F)(F)OC1CCCC(SC[C]2CSc3nsnc32)C1 + [H] | 3.514
C-H: FC(F)(F)OC1CCCC(SCC2[CH]Sc3nsnc32)C1 + [H] | 3.981
C-H: FC(F)(F)OC1[CH]C(SCC2CSc3nsnc32)CCC1 + [H] | 4.338